## Conformers (computed, isolated molecules, atoms numbered as in the SMILES, hydrogens last, ±0.1 kcal/mol)

### C/N=C(/CCF)OC(F)(F)F

conformer,shape,ΔE (kcal/mol)
1,N2-C3-C4-C5 -1°; C3-C4-C5-F6 180°; N2-C3-O7-C8 -180°; C3-O7-C8-F9 -61°,0.00
2,N2-C3-C4-C5 0°; C3-C4-C5-F6 180°; N2-C3-O7-C8 97°; C3-O7-C8-F9 -52°,0.37
3,N2-C3-C4-C5 -102°; C3-C4-C5-F6 -179°; N2-C3-O7-C8 -139°; C3-O7-C8-F9 162°,1.09
4,N2-C3-C4-C5 -71°; C3-C4-C5-F6 -63°; N2-C3-O7-C8 -161°; C3-O7-C8-F9 -72°,1.70
5,N2-C3-C4-C5 -82°; C3-C4-C5-F6 176°; N2-C3-O7-C8 121°; C3-O7-C8-F9 -48°,2.08

18
C/N=C(/CCF)OC(F)(F)F conformer 1, 0.00 kcal/mol
C 0.60 1.64 -1.86
N 0.71 1.15 -0.49
C 0.05 0.14 -0.15
C 0.11 -0.42 1.23
C 1.04 0.38 2.10
F 1.05 -0.19 3.37
O -0.76 -0.48 -1.12
C -1.51 -1.57 -0.86
F -0.77 -2.62 -0.50
F -2.14 -1.88 -1.98
F -2.41 -1.36 0.09
H -0.43 1.91 -2.09
H 0.91 0.88 -2.57
H 1.23 2.51 -1.97
H -0.89 -0.42 1.68
H 0.44 -1.46 1.21
H 2.06 0.37 1.72
H 0.72 1.42 2.20

18
C/N=C(/CCF)OC(F)(F)F conformer 2, 0.37 kcal/mol
C 1.06 -0.72 -1.99
N 1.02 -0.01 -0.72
C -0.06 0.24 -0.13
C -0.15 1.00 1.14
C 1.21 1.43 1.64
F 1.04 2.13 2.82
O -1.32 -0.09 -0.69
C -1.90 -1.24 -0.30
F -1.08 -2.28 -0.44
F -2.97 -1.44 -1.05
F -2.28 -1.21 0.98
H 1.48 -1.71 -1.81
H 1.74 -0.19 -2.65
H 0.08 -0.83 -2.46
H -0.64 0.39 1.90
H -0.79 1.87 0.98
H 1.70 2.09 0.92
H 1.85 0.58 1.84

18
C/N=C(/CCF)OC(F)(F)F conformer 3, 1.09 kcal/mol
C 0.91 0.16 -2.52
N -0.05 0.67 -1.56
C -0.15 0.16 -0.42
C -1.08 0.69 0.63
C -0.33 1.50 1.66
F -1.23 1.93 2.62
O 0.73 -0.87 -0.03
C 0.26 -1.93 0.66
F 1.16 -2.90 0.57
F -0.89 -2.38 0.17
F 0.07 -1.67 1.95
H 1.23 -0.86 -2.32
H 1.78 0.81 -2.52
H 0.45 0.21 -3.51
H -1.80 1.32 0.12
H -1.62 -0.12 1.13
H 0.43 0.90 2.17
H 0.13 2.37 1.21

18
C/N=C(/CCF)OC(F)(F)F conformer 4, 1.70 kcal/mol
C 1.74 0.10 -1.94
N 0.62 0.74 -1.27
C -0.02 0.10 -0.40
C -1.14 0.75 0.37
C -0.60 1.77 1.34
F 0.21 1.14 2.27
O 0.41 -1.19 -0.08
C -0.39 -2.08 0.55
F -0.60 -1.78 1.82
F 0.21 -3.26 0.49
F -1.58 -2.18 -0.05
H 1.44 -0.83 -2.42
H 2.53 -0.13 -1.23
H 2.13 0.78 -2.69
H -1.77 1.26 -0.36
H -1.76 0.03 0.89
H -0.00 2.51 0.82
H -1.42 2.25 1.88

### C/N=C(\CCF)OC(F)(F)F

conformer,shape,ΔE (kcal/mol)
1,N2-C3-C4-C5 -100°; C3-C4-C5-F6 65°; N2-C3-O7-C8 3°; C3-O7-C8-F9 60°,0.00
2,N2-C3-C4-C5 -103°; C3-C4-C5-F6 64°; N2-C3-O7-C8 4°; C3-O7-C8-F9 -63°,0.26
3,N2-C3-C4-C5 103°; C3-C4-C5-F6 -180°; N2-C3-O7-C8 -2°; C3-O7-C8-F9 -61°,1.09
4,N2-C3-C4-C5 -102°; C3-C4-C5-F6 179°; N2-C3-O7-C8 -134°; C3-O7-C8-F9 40°,4.78

18
C/N=C(\CCF)OC(F)(F)F conformer 1, 0.00 kcal/mol
C 1.75 -0.27 -1.45
N 1.32 -0.10 -0.08
C 0.13 -0.29 0.25
C -1.08 -0.72 -0.53
C -1.96 0.46 -0.88
F -1.26 1.30 -1.74
O -0.28 -0.08 1.57
C 0.61 0.39 2.49
F 1.10 1.58 2.16
F -0.07 0.53 3.62
F 1.61 -0.44 2.71
H 2.18 0.67 -1.78
H 0.97 -0.55 -2.15
H 2.54 -1.02 -1.47
H -0.79 -1.24 -1.43
H -1.66 -1.41 0.09
H -2.86 0.14 -1.40
H -2.23 1.04 0.00

18
C/N=C(\CCF)OC(F)(F)F conformer 2, 0.26 kcal/mol
C 0.69 0.71 2.05
N 0.07 -0.37 1.29
C 0.18 -0.36 0.04
C 0.87 0.59 -0.88
C -0.12 1.51 -1.58
F -0.75 2.30 -0.63
O -0.42 -1.36 -0.73
C -1.19 -2.31 -0.13
F -0.50 -3.06 0.72
F -1.63 -3.10 -1.10
F -2.23 -1.80 0.50
H 0.45 0.56 3.10
H 0.31 1.68 1.74
H 1.77 0.70 1.94
H 1.40 0.02 -1.64
H 1.59 1.19 -0.33
H -0.88 0.94 -2.11
H 0.39 2.17 -2.27

18
C/N=C(\CCF)OC(F)(F)F conformer 3, 1.09 kcal/mol
C 2.18 -0.29 -0.64
N 1.15 -0.65 0.32
C 0.11 0.05 0.38
C -0.31 1.25 -0.40
C -1.34 0.88 -1.45
F -1.70 2.02 -2.14
O -0.91 -0.28 1.27
C -0.80 -1.39 2.06
F -0.69 -2.50 1.35
F -1.91 -1.45 2.77
F 0.23 -1.32 2.90
H 3.01 -0.97 -0.52
H 2.54 0.73 -0.49
H 1.81 -0.38 -1.67
H 0.55 1.70 -0.88
H -0.74 1.99 0.28
H -2.24 0.47 -0.99
H -0.94 0.16 -2.16

18
C/N=C(\CCF)OC(F)(F)F conformer 4, 4.78 kcal/mol
C 1.21 -1.46 -1.73
N 0.22 -0.39 -1.71
C -0.08 0.15 -0.62
C 0.42 -0.14 0.77
C -0.61 -0.95 1.54
F -0.10 -1.22 2.80
O -1.14 1.07 -0.71
C -1.02 2.27 -0.11
F 0.21 2.79 -0.26
F -1.89 3.09 -0.66
F -1.27 2.23 1.20
H 1.11 -2.16 -0.90
H 2.21 -1.03 -1.70
H 1.10 -2.01 -2.66
H 1.35 -0.71 0.70
H 0.63 0.78 1.31
H -1.54 -0.40 1.67
H -0.81 -1.90 1.05

### CC/C=N/OC(=O)CS

conformer,shape,ΔE (kcal/mol)
1,C1-C2-C3-N4 0°; C3-N4-O5-C6 -178°; N4-O5-C6-O7 179°; O5-C6-C8-S9 -78°; C6-C8-S9-H18 73°,0.00
2,C1-C2-C3-N4 118°; C3-N4-O5-C6 179°; N4-O5-C6-O7 178°; O5-C6-C8-S9 -77°; C6-C8-S9-H18 75°,0.18
3,C1-C2-C3-N4 -2°; C3-N4-O5-C6 178°; N4-O5-C6-O7 2°; O5-C6-C8-S9 -152°; C6-C8-S9-H18 -38°,0.36
4,C1-C2-C3-N4 -117°; C3-N4-O5-C6 -171°; N4-O5-C6-O7 3°; O5-C6-C8-S9 -128°; C6-C8-S9-H18 -50°,0.47
5,C1-C2-C3-N4 0°; C3-N4-O5-C6 -179°; N4-O5-C6-O7 -178°; O5-C6-C8-S9 171°; C6-C8-S9-H18 26°,0.51

18
CC/C=N/OC(=O)CS conformer 1, 0.00 kcal/mol
C -1.33 1.29 1.48
C -1.69 1.57 0.04
C -0.96 0.74 -0.96
N -0.10 -0.11 -0.58
O 0.45 -0.76 -1.71
C 1.37 -1.73 -1.40
O 1.86 -2.34 -2.31
C 1.70 -1.95 0.05
S 2.85 -0.69 0.68
H -0.27 1.49 1.67
H -1.91 1.92 2.15
H -1.52 0.25 1.74
H -1.51 2.62 -0.21
H -2.76 1.42 -0.13
H -1.16 0.87 -2.02
H 2.24 -2.90 0.10
H 0.82 -1.99 0.68
H 1.94 0.29 0.72

18
CC/C=N/OC(=O)CS conformer 2, 0.18 kcal/mol
C -0.26 -2.24 -1.97
C -0.18 -2.03 -0.46
C 0.75 -0.92 -0.11
N 0.30 0.11 0.48
O 1.36 1.03 0.68
C 0.99 2.19 1.31
O 1.84 2.99 1.53
C -0.46 2.37 1.66
S -1.46 2.82 0.21
H -0.67 -1.36 -2.46
H -0.90 -3.09 -2.20
H 0.73 -2.44 -2.39
H -1.16 -1.81 -0.04
H 0.18 -2.95 0.02
H 1.80 -0.98 -0.39
H -0.51 3.22 2.33
H -0.88 1.49 2.13
H -1.46 1.60 -0.33

18
CC/C=N/OC(=O)CS conformer 3, 0.36 kcal/mol
C -1.55 -0.79 2.56
C -1.37 -1.84 1.48
C -0.58 -1.39 0.30
N -0.16 -0.19 0.24
O 0.54 -0.02 -0.99
C 0.99 1.25 -1.16
O 0.87 2.14 -0.38
C 1.61 1.35 -2.54
S 2.91 2.60 -2.62
H -2.05 0.09 2.16
H -2.15 -1.19 3.38
H -0.59 -0.47 2.96
H -2.33 -2.20 1.12
H -0.87 -2.73 1.89
H -0.39 -2.09 -0.51
H 0.80 1.58 -3.24
H 2.04 0.40 -2.82
H 2.28 3.48 -1.82

18
CC/C=N/OC(=O)CS conformer 4, 0.47 kcal/mol
C 2.18 -0.22 2.63
C 0.66 -0.05 2.53
C 0.16 -0.49 1.20
N -0.39 0.36 0.43
O -0.78 -0.31 -0.77
C -1.20 0.56 -1.73
O -1.20 1.75 -1.65
C -1.69 -0.22 -2.93
S -0.89 0.34 -4.45
H 2.47 -1.26 2.45
H 2.53 0.06 3.62
H 2.68 0.40 1.90
H 0.17 -0.64 3.30
H 0.38 0.99 2.68
H 0.28 -1.53 0.89
H -2.77 -0.09 -3.00
H -1.46 -1.28 -2.82
H -1.14 1.63 -4.25

### CC/C=N\OC(=O)CS

conformer,shape,ΔE (kcal/mol)
1,C1-C2-C3-N4 -82°; C3-N4-O5-C6 -177°; N4-O5-C6-O7 179°; O5-C6-C8-S9 -78°; C6-C8-S9-H18 75°,0.00
2,C1-C2-C3-N4 -82°; C3-N4-O5-C6 -178°; N4-O5-C6-O7 -177°; O5-C6-C8-S9 77°; C6-C8-S9-H18 -76°,0.08
3,C1-C2-C3-N4 -83°; C3-N4-O5-C6 -177°; N4-O5-C6-O7 179°; O5-C6-C8-S9 -173°; C6-C8-S9-H18 -25°,0.62
4,C1-C2-C3-N4 146°; C3-N4-O5-C6 -178°; N4-O5-C6-O7 -179°; O5-C6-C8-S9 172°; C6-C8-S9-H18 23°,0.82
5,C1-C2-C3-N4 -84°; C3-N4-O5-C6 -168°; N4-O5-C6-O7 1°; O5-C6-C8-S9 -91°; C6-C8-S9-H18 -60°,0.86

18
CC/C=N\OC(=O)CS conformer 1, 0.00 kcal/mol
C 2.13 -0.66 1.41
C 1.53 0.75 1.31
C 0.04 0.69 1.29
N -0.72 0.46 0.29
O 0.07 0.27 -0.87
C -0.66 0.08 -2.02
O -0.05 -0.06 -3.03
C -2.16 0.03 -1.91
S -2.74 -1.57 -1.29
H 3.21 -0.60 1.42
H 1.82 -1.26 0.55
H 1.80 -1.16 2.32
H 1.85 1.35 2.15
H 1.88 1.23 0.39
H -0.52 0.83 2.21
H -2.55 0.83 -1.29
H -2.54 0.12 -2.92
H -2.38 -1.35 -0.02

18
CC/C=N\OC(=O)CS conformer 2, 0.08 kcal/mol
C 2.58 0.66 -0.67
C 1.37 0.33 -1.55
C 0.13 0.96 -1.01
N -0.62 0.51 -0.08
O -0.12 -0.72 0.39
C -0.88 -1.29 1.38
O -0.48 -2.31 1.86
C -2.17 -0.62 1.77
S -3.48 -0.92 0.56
H 2.43 0.28 0.34
H 3.48 0.21 -1.08
H 2.74 1.74 -0.60
H 1.24 -0.74 -1.60
H 1.54 0.70 -2.56
H -0.22 1.91 -1.40
H -2.04 0.45 1.91
H -2.49 -1.09 2.69
H -3.01 -0.07 -0.36

18
CC/C=N\OC(=O)CS conformer 3, 0.62 kcal/mol
C 2.51 1.23 -0.37
C 2.20 0.05 0.54
C 1.33 -0.95 -0.16
N 0.06 -0.93 -0.28
O -0.46 0.22 0.38
C -1.83 0.29 0.37
O -2.33 1.22 0.91
C -2.56 -0.85 -0.30
S -4.34 -0.55 -0.45
H 3.01 0.91 -1.28
H 1.60 1.75 -0.65
H 3.16 1.94 0.14
H 1.69 0.39 1.44
H 3.12 -0.45 0.84
H 1.77 -1.80 -0.66
H -2.36 -1.76 0.26
H -2.16 -1.00 -1.30
H -4.41 0.30 0.58

18
CC/C=N\OC(=O)CS conformer 4, 0.82 kcal/mol
C 2.47 1.50 1.67
C 1.55 0.33 1.33
C 0.16 0.80 1.04
N -0.68 0.33 0.21
O -0.13 -0.79 -0.47
C -0.96 -1.33 -1.40
O -0.56 -2.29 -2.00
C -2.32 -0.69 -1.56
S -3.23 -1.34 -2.98
H 2.09 2.07 2.52
H 3.47 1.15 1.93
H 2.56 2.18 0.83
H 1.50 -0.36 2.17
H 1.93 -0.23 0.48
H -0.23 1.65 1.59
H -2.87 -0.85 -0.64
H -2.21 0.38 -1.69
H -2.57 -2.50 -3.04

### CN(C1CSSC1)[C@H]1C[C@H]2CCCOC[C@H]2CCS1

conformer,shape,ΔE (kcal/mol)
1,C1-N2-C3-C4 174°; C1-N2-C8-C9 -66°,0.00
2,C1-N2-C3-C4 -70°; C1-N2-C8-C9 -77°,0.49
3,C1-N2-C3-C4 27°; C1-N2-C8-C9 157°,0.53
4,C1-N2-C3-C4 -71°; C1-N2-C8-C9 164°,1.74
5,C1-N2-C3-C4 -164°; C1-N2-C8-C9 -57°,2.37

### CN(C1CSSC1)[C@H]1C[C@H]2CCCOC[C@@H]2CCS1

conformer,shape,ΔE (kcal/mol)
1,C1-N2-C3-C4 158°; C1-N2-C8-C9 -77°,0.00
2,C1-N2-C3-C4 -56°; C1-N2-C8-C9 -68°,0.11
3,C1-N2-C3-C4 79°; C1-N2-C8-C9 -63°,1.89
4,C1-N2-C3-C4 -161°; C1-N2-C8-C9 -63°,2.37
5,C1-N2-C3-C4 176°; C1-N2-C8-C9 -65°,3.36